Calculated positions (Å), relaxed molecules. Atoms in the order of the SMILES, hydrogens last

## O=C(O)[C@H](Cl)C[C@H]1CO1

Bonds of each atom but hydrogen, with their lengths:
O1: C2 1.202
C2: O1 1.202, O3 1.340, C4 1.516
O3: C2 1.340, H10 0.965
C4: C2 1.516, Cl5 1.790, C6 1.515, H11 1.087
Cl5: C4 1.790
C6: C4 1.515, C7 1.503, H12 1.089, H13 1.089
C7: C6 1.503, C8 1.460, O9 1.433, H14 1.083
C8: C7 1.460, O9 1.429, H15 1.083, H16 1.082
O9: C7 1.433, C8 1.429

Double bond: O1=C2

Angles: O1–C2–O3 124°, O1–C2–C4 125°, O3–C2–C4 112°, C2–C4–Cl5 107°, C2–C4–C6 112°, Cl5–C4–C6 110°, C4–C6–C7 111°, C6–C7–C8 121°, C6–C7–O9 115°, C8–C7–O9 59°, C7–C8–O9 59°, C7–O9–C8 61°

atom x y z
O1 -1.365 -0.994 -1.656
C2 -1.517 -1.132 -0.472
O3 -2.059 -2.222 0.088
C4 -1.119 -0.106 0.571
Cl5 -2.627 0.691 1.113
C6 -0.148 0.922 0.028
C7 1.173 0.284 -0.298
C8 2.432 0.918 0.081
O9 1.914 -0.178 0.838
H10 -2.313 -2.809 -0.635
H11 -0.711 -0.615 1.441
H12 -0.572 1.385 -0.862
H13 -0.003 1.688 0.789
H14 1.179 -0.404 -1.135
H15 2.406 1.874 0.590
H16 3.332 0.699 -0.479

## C=C(C)/C=C(/O)C[C@H]1CO1

Bonds of each atom but hydrogen, with their lengths:
C1: C2 1.340, H11 1.082, H12 1.082
C2: C1 1.340, C3 1.503, C4 1.468
C3: C2 1.503, H13 1.091, H14 1.088, H15 1.091
C4: C2 1.468, C5 1.340, H16 1.084
C5: C4 1.340, O6 1.368, C7 1.498
O6: C5 1.368, H17 0.968
C7: C5 1.498, C8 1.507, H18 1.095, H19 1.087
C8: C7 1.507, C9 1.461, O10 1.439, H20 1.084
C9: C8 1.461, O10 1.440, H21 1.082, H22 1.082
O10: C8 1.439, C9 1.440

Double bonds: C1=C2, C4=C5

Angles: C1–C2–C3 121°, C1–C2–C4 123°, C3–C2–C4 115°, C2–C4–C5 127°, C4–C5–O6 119°, C4–C5–C7 126°, O6–C5–C7 115°, C5–C7–C8 114°, C7–C8–C9 123°, C7–C8–O10 116°, C9–C8–O10 60°, C8–C9–O10 59°, C8–O10–C9 61°

atom x y z
C1 1.458 -0.076 1.526
C2 1.703 -0.614 0.324
C3 2.807 -1.615 0.127
C4 0.966 -0.247 -0.891
C5 -0.364 -0.156 -1.031
O6 -0.871 0.165 -2.260
C7 -1.390 -0.464 0.016
C8 -2.267 0.708 0.375
C9 -1.875 2.092 0.122
O10 -2.824 1.432 -0.737
H11 2.023 -0.380 2.397
H12 0.709 0.693 1.659
H13 2.407 -2.559 -0.245
H14 3.345 -1.801 1.054
H15 3.517 -1.254 -0.619
H16 1.551 -0.087 -1.790
H17 -1.746 0.555 -2.120
H18 -2.039 -1.257 -0.369
H19 -0.903 -0.835 0.914
H20 -2.989 0.524 1.162
H21 -0.915 2.289 -0.336
H22 -2.300 2.886 0.721